**Geometry (computed, isolated molecules, Å, at the energy minimum)**

N#CC#Cn1nnc2nc(F)cc(C(=O)c3noc4c3SCC4)c21, C14H5FN6O2S:

29
C14H5FN6O2S
H 2.643 2.449 3.818
H 3.787 1.709 1.404
C -2.108 -1.631 -2.852
F -4.078 -4.012 -1.379
N 0.974 -0.981 0.009
O -2.037 -0.550 1.742
N -0.916 -0.077 -3.766
C 2.228 2.211 2.843
N -1.689 -1.048 -4.033
C 0.131 -0.433 0.871
C -3.234 -3.001 -1.538
C -2.731 -2.404 -0.365
N -2.956 -2.660 -2.761
C 3.093 1.193 2.065
C -1.831 -1.362 -0.465
N -0.779 0.022 -2.374
O 2.221 -0.458 0.307
C 0.794 0.452 1.750
H 2.118 3.122 2.262
S 0.530 1.516 3.100
C 0.584 1.932 -1.396
C -1.524 -0.965 -1.777
H 3.663 0.549 2.737
H -3.043 -2.768 0.602
C 2.079 0.394 1.332
C -0.055 1.016 -1.852
C -1.305 -0.754 0.799
C 1.379 2.881 -0.806
N 2.062 3.658 -0.278

Rotational constants (GHz): 0.457, 0.161, 0.132

OCOCOCB(O)O, C3H9BO5:

18
C3H9BO5
H -1.416 1.604 1.498
C -1.354 -0.970 1.551
H -2.153 -1.664 1.804
O -0.193 -1.678 1.184
O 2.533 0.287 -2.314
H -1.073 -0.374 2.419
B 1.748 0.107 -1.216
C -1.293 1.144 0.516
H 3.297 -0.294 -2.296
C 0.396 0.925 -1.126
O 2.106 -0.783 -0.262
H -0.440 -2.338 0.532
H 0.452 1.882 -1.649
O -1.851 -0.155 0.529
H 1.431 -0.870 0.425
H -1.860 1.688 -0.241
O 0.065 1.153 0.252
H -0.395 0.337 -1.606

Rotational constants (GHz): 2.739, 1.012, 0.802